Conformers, calculated (isolated molecules, atoms numbered as in the SMILES, hydrogens last, ±0.004 eV)

**CCN(C)c1nc2ccc([N+](=O)[O-])cc2[nH]1**

conformer: shape, energy above the lowest (eV)
1: C1-C2-N3-C4 72°; C2-N3-C5-N6 -14°; C9-C10-N11-O12 1°, 0.000
2: C1-C2-N3-C4 76°; C2-N3-C5-N6 160°; C9-C10-N11-O12 -179°, 0.015
3: C1-C2-N3-C4 -101°; C2-N3-C5-N6 169°; C9-C10-N11-O12 0°, 0.048

**CCN(C)c1ncnnc1Cc1occc1F**

1: C1-C2-N3-C4 71°; C2-N3-C5-N6 139°; N9-C10-C11-C12 129°; C10-C11-C12-O13 -50°, 0.000
2: C1-C2-N3-C4 129°; C2-N3-C5-N6 -13°; N9-C10-C11-C12 123°; C10-C11-C12-O13 -46°, 0.025
3: C1-C2-N3-C4 -105°; C2-N3-C5-N6 14°; N9-C10-C11-C12 -122°; C10-C11-C12-O13 -154°, 0.042
4: C1-C2-N3-C4 62°; C2-N3-C5-N6 133°; N9-C10-C11-C12 28°; C10-C11-C12-O13 65°, 0.080
5: C1-C2-N3-C4 -68°; C2-N3-C5-N6 -134°; N9-C10-C11-C12 -25°; C10-C11-C12-O13 89°, 0.101

**CCN(C)c1nnc(/N=N/c2nnn[nH]2)[nH]1**

1: C1-C2-N3-C4 73°; C2-N3-C5-N6 -14°; N7-C8-N9-N10 180°; N9-N10-C11-N12 -180°, 0.000
2: C1-C2-N3-C4 78°; C2-N3-C5-N6 164°; N7-C8-N9-N10 180°; N9-N10-C11-N12 179°, 0.014
3: C1-C2-N3-C4 -71°; C2-N3-C5-N6 15°; N7-C8-N9-N10 0°; N9-N10-C11-N12 -2°, 0.305

**CCN(C)c1nnoc1/C=N\c1cnns1**

1: C1-C2-N3-C4 -157°; C2-N3-C5-N6 15°; O8-C9-C10-N11 -150°; C10-N11-C12-C13 57°, 0.000
2: C1-C2-N3-C4 -65°; C2-N3-C5-N6 14°; O8-C9-C10-N11 -150°; C10-N11-C12-C13 53°, 0.009
3: C1-C2-N3-C4 69°; C2-N3-C5-N6 126°; O8-C9-C10-N11 147°; C10-N11-C12-C13 -53°, 0.010

**CCN(C1(F)CCCC1)S(=O)(=O)c1c[nH]nc1/C=N\O**

1: C1-C2-N3-C4 107°; C2-N3-C4-F5 71°; C2-N3-S10-O11 43°; N3-S10-C13-C14 96°; N16-C17-C18-N19 -6°; hydrogen bond O20-H···N16 1.81 Å, 0.000
2: C1-C2-N3-C4 115°; C2-N3-C4-F5 58°; C2-N3-S10-O11 -104°; N3-S10-C13-C14 133°; N16-C17-C18-N19 -4°; hydrogen bond O20-H···N16 1.81 Å, 0.063
3: C1-C2-N3-C4 115°; C2-N3-C4-F5 58°; C2-N3-S10-O11 28°; N3-S10-C13-C14 131°; N16-C17-C18-N19 -3°; hydrogen bond O20-H···N16 1.81 Å, 0.063
4: C1-C2-N3-C4 -62°; C2-N3-C4-F5 76°; C2-N3-S10-O11 -178°; N3-S10-C13-C14 -123°; N16-C17-C18-N19 4°; hydrogen bond O20-H···N16 1.82 Å, 0.071
5: C1-C2-N3-C4 -104°; C2-N3-C4-F5 -61°; C2-N3-S10-O11 -23°; N3-S10-C13-C14 -12°; N16-C17-C18-N19 0°, 0.109

**CCN([C@@]1(OC)N[C@@](S)(C#N)[C@@]1(F)OCF)[Si](C)(C)C**

1: C1-C2-N3-C4 61°; C2-N3-C4-O5 37°; N3-C4-O5-C6 71°; N7-C8-S9-H30 -60°; C8-C12-O14-C15 -85°, 0.000
2: C1-C2-N3-C4 -84°; C2-N3-C4-O5 -129°; N3-C4-O5-C6 72°; N7-C8-S9-H30 79°; C8-C12-O14-C15 -83°, 0.070
3: C1-C2-N3-C4 -113°; C2-N3-C4-O5 -80°; N3-C4-O5-C6 161°; N7-C8-S9-H30 -56°; C8-C12-O14-C15 -71°, 0.124
4: C1-C2-N3-C4 -113°; C2-N3-C4-O5 -82°; N3-C4-O5-C6 158°; N7-C8-S9-H30 92°; C8-C12-O14-C15 -71°, 0.170
5: C1-C2-N3-C4 -97°; C2-N3-C4-O5 40°; N3-C4-O5-C6 159°; N7-C8-S9-H30 176°; C8-C12-O14-C15 -174°, 0.210